# Conformers of C#CCC(=O)/C(=C\C=C)C(=O)OC (calculated, gas phase, atoms numbered as in the SMILES, hydrogens last, from a machine-learned potential, ±0.004 eV)

| conformer | shape | energy above the lowest (eV) |
| --- | --- | --- |
| 1 | C2-C3-C4-O5 135°; C3-C4-C6-C7 141°; C6-C7-C8-C9 -179°; C4-C6-C10-O11 -16°; C6-C10-O12-C13 178° | 0.000 |
| 2 | C2-C3-C4-O5 149°; C3-C4-C6-C7 137°; C6-C7-C8-C9 -179°; C4-C6-C10-O11 164°; C6-C10-O12-C13 178° | 0.006 |
| 3 | C2-C3-C4-O5 -19°; C3-C4-C6-C7 -141°; C6-C7-C8-C9 -180°; C4-C6-C10-O11 8°; C6-C10-O12-C13 -178° | 0.071 |
| 4 | C2-C3-C4-O5 28°; C3-C4-C6-C7 136°; C6-C7-C8-C9 -180°; C4-C6-C10-O11 170°; C6-C10-O12-C13 -178° | 0.101 |